## Calculated geometry (gas phase, Å, at the energy minimum)

46
C16H23N3OS2Si
H 1.8992 -1.7321 2.0936
C -0.2889 -1.0578 -0.3496
H 3.5180 -1.0929 1.8204
H -0.7817 1.0584 2.3611
H 2.6439 -1.8554 0.4961
H -1.3542 -1.2975 -0.3048
O -2.1594 -2.0477 4.2864
S -1.7205 -2.8934 -2.6678
N -2.6057 -1.6409 5.5771
C -0.6359 1.4491 -0.2451
C -0.6768 0.1275 1.8119
N -1.7541 0.0864 4.5554
H -1.7873 4.5795 -3.2602
C 2.5309 -1.2133 1.3709
H -3.5247 -1.7199 -3.6415
H 1.1794 -0.6817 -1.8661
H 3.9167 1.2531 -0.0524
S -2.4171 0.0592 -2.5689
H 2.9068 0.6386 -1.3538
H 0.2433 -1.9074 0.0861
C -0.0331 0.2177 0.4679
H -2.0088 -1.3435 -4.4739
Si 1.8315 0.4593 0.9229
H 0.8228 1.6421 -1.8121
C -0.2611 1.5394 -1.7311
H 1.4210 2.5551 2.2034
H 2.9876 1.8536 2.5863
C -2.4726 -1.4841 -3.4965
H 2.5936 2.2355 -0.6600
C -0.6091 0.2478 -2.4883
C 2.8911 1.2122 -0.4276
H 0.3305 -2.1106 -3.6053
C -1.3481 3.7156 -2.8264
H -1.0696 -1.9633 1.9497
C -0.0414 -2.2355 -2.5856
C 1.9412 1.6135 2.3890
N -2.3539 -0.4221 5.6787
H -1.7260 1.4087 -0.1697
C -1.6662 -0.9376 3.7514
C 0.1104 -0.9255 -1.8135
C -0.8589 2.7263 -2.3419
H -0.3236 2.3707 0.2524
C -1.1095 -0.9896 2.4155
H -0.2544 0.3447 -3.5183
H 1.5221 1.1743 3.2944
H 0.5525 -3.0168 -2.1102

Structure: C#C[C@H]1C[C@](/C=C/c2nnno2)([Si](C)(C)C)C[C@H]2CSCS[C@H]21

19
C4H10O2S3
H 1.3062 -3.0744 0.5538
H 0.7379 -2.0803 -1.9179
O 3.0347 -1.2524 -0.6463
H 0.1546 -1.8835 1.2564
C 1.1881 -2.0863 0.9897
C -1.0782 2.1171 -0.1928
O 1.5395 0.4205 0.4184
S -1.4651 1.1433 -1.6781
H -1.3275 3.1304 -0.5153
H 1.8349 -1.9747 1.8567
H -1.6262 2.3682 1.8655
H 0.9531 -0.3537 -2.2958
C 0.6133 -1.0644 -1.5432
C -1.8768 1.7159 1.0295
S 1.7375 -0.8729 -0.1683
H -1.6395 0.6937 1.3195
S -1.1304 -0.7895 -1.1612
H -2.9469 1.7826 0.8409
H -0.0092 2.0603 -0.0116

Structure: CCSSCS(C)(=O)=O

18
C7H8O3
C 0.5354 -0.0742 -0.4242
H 1.6714 1.5283 -1.2867
H 0.6915 1.5293 1.0091
H 2.6521 0.1853 -0.6918
O 1.8093 -0.1570 -2.4886
C 1.7309 0.4360 -1.2155
O -1.6908 0.6456 -0.1462
H 0.9625 0.0035 -2.9211
C -0.7646 0.3379 -1.0849
C -1.9297 -1.9601 2.0893
H 0.9051 -0.0708 1.7453
C -1.5919 -0.8801 1.6772
H -2.2426 -2.9085 2.4503
H 0.5574 -1.1666 -0.4089
C -1.1467 0.4187 1.1720
C 0.3733 0.4864 0.9804
H -1.5298 1.2157 1.8033
O -0.9927 0.4306 -2.2590

Structure: C#C[C@H]1C[C@H](CO)C(=O)O1

19
C5H9BO4
B -0.6690 2.4416 0.6353
C -0.2891 0.0918 1.3694
O -1.3438 2.7286 1.7863
H 1.7949 -0.8770 0.1686
H -1.6689 3.6308 1.7861
H 1.7242 -1.2060 -2.2563
H -0.8692 0.3005 2.2578
C 0.2426 -1.8630 -0.9415
H -0.0898 3.1699 -1.0851
H -1.2221 -2.3311 0.1587
O 0.1428 -1.1948 1.3881
C -0.0756 1.0265 0.4344
H 0.4788 0.7740 -0.4603
O -0.9825 -2.4248 -0.7693
C 0.7438 -1.6439 -2.1547
O -0.5545 3.4410 -0.2944
H 0.1944 -1.9181 -3.0413
C 1.0032 -1.6078 0.3298
H 1.4399 -2.5382 0.6883

Structure: C=C(O)CO/C=C/B(O)O

19
C5H9BO4
C 1.2945 1.0276 1.2230
H 2.0272 0.3465 -1.1674
C -2.0430 -0.8290 -0.5669
O 2.6956 0.9953 -0.9319
H -4.0569 -0.9725 0.0145
O 3.3453 2.4091 0.8246
C 0.3440 0.1660 0.8536
H -1.3350 0.6780 -1.4762
C -3.0656 -1.3941 0.0706
H -0.5538 -2.1838 0.1626
O -2.2047 0.3040 -1.3032
H -0.4776 -0.1461 1.4884
H 4.0381 2.6160 0.1939
H -0.4434 -1.8229 -1.5736
O 0.3241 -0.3834 -0.4061
H 1.2006 1.4128 2.2292
H -2.9097 -2.3008 0.6325
B 2.4809 1.4827 0.3243
C -0.6606 -1.4053 -0.5919

Structure: C=C(O)CO/C=C\B(O)O